**Vibrations, computed (gas phase, harmonic)**

CN(C)C[C@H](C#N)C1CCC1, C9H16N2

Frequencies (harmonic, cm-1): 32, 54, 96, 105, 124, 172, 194, 251, 264, 292, 340, 381, 401, 420, 500, 563, 577, 660, 746, 792, 870, 896, 926, 939, 950, 977, 999, 1038, 1068, 1076, 1091, 1124, 1140, 1156, 1181, 1207, 1219, 1254, 1263, 1266, 1279, 1283, 1309, 1311, 1320, 1356, 1384, 1417, 1445, 1472, 1485, 1491, 1495, 1497, 1507, 1511, 1518, 1520, 2289, 2937, 2943, 2949, 3050, 3055, 3061, 3072, 3076, 3081, 3087, 3090, 3119, 3120, 3128, 3130, 3138
Zero-point energy: 631.2 kJ/mol
Entropy at 298.15 K (vibrations below 60 cm^-1 counted as 60): 452.9 J/(mol K)
Rotational constants (GHz): 1.519, 0.720, 0.596

CN(C)C[C@H](C#N)CC(=O)O, C7H12N2O2

Frequencies (harmonic, cm-1): 51, 83, 95, 106, 135, 140, 213, 242, 261, 289, 351, 398, 415, 417, 479, 506, 543, 575, 635, 687, 867, 897, 914, 924, 1008, 1067, 1071, 1090, 1120, 1128, 1156, 1190, 1209, 1258, 1286, 1313, 1322, 1334, 1356, 1416, 1435, 1448, 1471, 1477, 1494, 1498, 1509, 1512, 1518, 1814, 2293, 2954, 2958, 2962, 3065, 3069, 3082, 3085, 3096, 3129, 3129, 3145, 3769
Zero-point energy: 505.2 kJ/mol
Entropy at 298.15 K (vibrations below 60 cm^-1 counted as 60): 451.2 J/(mol K)
Rotational constants (GHz): 1.182, 0.920, 0.639

CN(C)C[C@H](C#N)c1ccc(C#N)cc1, C12H13N3

Frequencies (harmonic, cm-1): 30, 39, 50, 89, 102, 130, 147, 180, 237, 245, 255, 312, 333, 376, 393, 407, 412, 446, 498, 539, 545, 559, 583, 653, 717, 742, 818, 844, 855, 877, 972, 980, 990, 1006, 1042, 1056, 1070, 1085, 1123, 1133, 1174, 1198, 1202, 1217, 1227, 1285, 1303, 1316, 1322, 1341, 1366, 1405, 1445, 1448, 1473, 1494, 1498, 1508, 1509, 1520, 1549, 1614, 1661, 2282, 2294, 2952, 2954, 2959, 3067, 3081, 3084, 3088, 3125, 3132, 3188, 3199, 3212, 3214
Zero-point energy: 596.8 kJ/mol
Entropy at 298.15 K (vibrations below 60 cm^-1 counted as 60): 506.4 J/(mol K)
Rotational constants (GHz): 0.918, 0.358, 0.285

COC(=O)[C@H](C#N)CCl, C5H6ClNO2

Frequencies (harmonic, cm-1): 26, 87, 108, 128, 149, 193, 213, 292, 342, 423, 438, 516, 659, 776, 794, 857, 967, 993, 1039, 1101, 1186, 1190, 1218, 1256, 1278, 1352, 1376, 1478, 1483, 1498, 1506, 1816, 2295, 3074, 3102, 3111, 3160, 3180, 3194
Zero-point energy: 286.2 kJ/mol
Entropy at 298.15 K (vibrations below 60 cm^-1 counted as 60): 413.5 J/(mol K)
Rotational constants (GHz): 1.485, 1.122, 0.728

COC(=O)CC(C#N)C#N, C6H6N2O2

Frequencies (harmonic, cm-1): 37, 58, 106, 126, 147, 169, 213, 233, 312, 354, 398, 468, 574, 587, 602, 714, 844, 910, 973, 1025, 1064, 1098, 1186, 1198, 1221, 1256, 1293, 1352, 1406, 1473, 1484, 1498, 1507, 1799, 2306, 2307, 3073, 3078, 3083, 3141, 3159, 3192
Zero-point energy: 305.2 kJ/mol
Entropy at 298.15 K (vibrations below 60 cm^-1 counted as 60): 425.8 J/(mol K)
Rotational constants (GHz): 2.527, 0.747, 0.640